Computed bonds broken and formed (isolated molecules, 298.15 K, bond dissociation enthalpies in kJ/mol, ±2 kJ/mol)

CC(C)(C)CC(=O)SCC(=O)O + Cl -> O=C(O)Cl + CSC(=O)CC(C)(C)C
Broken: C-C in CC(C)(C)CC(=O)SCC(=O)O 357.0, Cl-H in Cl 431.1
Formed: C-Cl in O=C(O)Cl 352.0, C-H in CSC(=O)CC(C)(C)C 399.1
ΔH = 788.1 - 751.1 = 37.0 kJ/mol

COc1cnccc1S + N -> NS + COc1cccnc1
Broken: S-C in COc1cnccc1S 370.9, N-H in N 448.6
Formed: S-N in NS 278.6, C-H in COc1cccnc1 468.8
ΔH = 819.5 - 747.4 = 72.1 kJ/mol

FC(F)(F)c1cc(-c2ccccc2)no1 + OO -> Oc1cc(C(F)(F)F)on1 + Oc1ccccc1
Broken: C-C in FC(F)(F)c1cc(-c2ccccc2)no1 520.5, O-O in OO 209.5
Formed: C-O in Oc1cc(C(F)(F)F)on1 493.6, C-O in Oc1ccccc1 465.9
ΔH = 730.0 - 959.5 = -229.5 kJ/mol